Electron affinities of radicals (computed, gas phase, 298.15 K, machine-learned potential, ±2 kJ/mol):

{"radical": "CP(C)CC(=C=O)CC[O]", "anion": "CP(C)CC(=C=O)CC[O-]", "electron_affinity_kj_per_mol": 230}
{"radical": "CP(C)(=O)C=C[CH]C=O", "anion": "CP(C)(=O)C=C[CH-]C=O", "electron_affinity_kj_per_mol": 245}
{"radical": "[CH2]C(=O)Nc1ccc(C(C)C)nn1", "anion": "[CH2-]C(=O)Nc1ccc(C(C)C)nn1", "electron_affinity_kj_per_mol": 210}
{"radical": "CC(=O)[N]c1ccc(C(C)C)nn1", "anion": "CC(=O)[N-]c1ccc(C(C)C)nn1", "electron_affinity_kj_per_mol": 294}
{"radical": "N#CC1=Cc2cccc(CO)c2[N]1", "anion": "N#Cc1cc2cccc(CO)c2[n-]1", "electron_affinity_kj_per_mol": 341}
{"radical": "[CH2]S(=O)[SiH2]OCS(C)(=O)=O", "anion": "[CH2-]S(=O)[SiH2]OCS(C)(=O)=O", "electron_affinity_kj_per_mol": 231}
{"radical": "CS(=O)[SiH2]O[CH]S(C)(=O)=O", "anion": "CS(=O)[SiH2]O[CH-]S(C)(=O)=O", "electron_affinity_kj_per_mol": 232}
{"radical": "[NH]C(=O)C(CCCO)N=O", "anion": "[NH-]C(=O)C(CCCO)N=O", "electron_affinity_kj_per_mol": 351}
{"radical": "NC(=O)[C](CCCO)N=O", "anion": "NC(=O)[C-](CCCO)N=O", "electron_affinity_kj_per_mol": 266}